Conformers, calculated (gas phase, atoms numbered as in the SMILES, hydrogens last, ±0.1 kcal/mol):

COC(=O)[C@H](NC(C)C)C(=O)O

conformer	shape	energy above the lowest (kcal/mol)
1	C1-O2-C3-O4 5°; O2-C3-C5-N6 -150°; C3-C5-N6-C7 92°; C5-N6-C7-C8 -58°; C3-C5-C10-O11 -42°; hydrogen bond O12-H···N6 1.87 Å	0.00
2	C1-O2-C3-O4 5°; O2-C3-C5-N6 -152°; C3-C5-N6-C7 82°; C5-N6-C7-C8 -161°; C3-C5-C10-O11 -37°; hydrogen bond O12-H···N6 1.91 Å	0.11
3	C1-O2-C3-O4 2°; O2-C3-C5-N6 -167°; C3-C5-N6-C7 -169°; C5-N6-C7-C8 -65°; C3-C5-C10-O11 71°	2.64
4	C1-O2-C3-O4 2°; O2-C3-C5-N6 67°; C3-C5-N6-C7 162°; C5-N6-C7-C8 160°; C3-C5-C10-O11 117°	2.64

COC(=O)[C@H](NNC(C)=O)C(=O)O

conformer	shape	energy above the lowest (kcal/mol)
1	C1-O2-C3-O4 -9°; O2-C3-C5-N6 -85°; C3-C5-N6-N7 -55°; C5-N6-N7-C8 90°; N6-N7-C8-C9 -178°	0.00
2	C1-O2-C3-O4 7°; O2-C3-C5-N6 -150°; C3-C5-N6-N7 -58°; C5-N6-N7-C8 -115°; N6-N7-C8-C9 -178°; hydrogen bond N7-H···O4 2.13 Å; hydrogen bond O13-H···O10 1.94 Å	0.63
3	C1-O2-C3-O4 -1°; O2-C3-C5-N6 -57°; C3-C5-N6-N7 177°; C5-N6-N7-C8 -85°; N6-N7-C8-C9 -175°	2.70
4	C1-O2-C3-O4 2°; O2-C3-C5-N6 -134°; C3-C5-N6-N7 -179°; C5-N6-N7-C8 -122°; N6-N7-C8-C9 6°	2.93
5	C1-O2-C3-O4 3°; O2-C3-C5-N6 -163°; C3-C5-N6-N7 56°; C5-N6-N7-C8 107°; N6-N7-C8-C9 170°; hydrogen bond N6-H···O10 2.13 Å	3.29

COC(=O)N[C@H](C(=O)O)C(F)F

conformer	shape	energy above the lowest (kcal/mol)
1	C1-O2-C3-O4 -1°; O2-C3-N5-C6 174°; C3-N5-C6-C7 -158°; N5-C6-C7-O8 -6°; C6-C7-O9-H18 178°	0.00
2	C1-O2-C3-O4 -1°; O2-C3-N5-C6 172°; C3-N5-C6-C7 -125°; N5-C6-C7-O8 -3°; C6-C7-O9-H18 178°	0.33
3	C1-O2-C3-O4 1°; O2-C3-N5-C6 166°; C3-N5-C6-C7 -81°; N5-C6-C7-O8 -2°; C6-C7-O9-H18 -179°	0.46
4	C1-O2-C3-O4 2°; O2-C3-N5-C6 -164°; C3-N5-C6-C7 -82°; N5-C6-C7-O8 -116°; C6-C7-O9-H18 -5°; hydrogen bond O9-H···O4 1.75 Å	1.56
5	C1-O2-C3-O4 -1°; O2-C3-N5-C6 169°; C3-N5-C6-C7 -158°; N5-C6-C7-O8 6°; C6-C7-O9-H18 8°	1.63

COC(=O)N[C@H](C(=O)O)C1CCC1

conformer	shape	energy above the lowest (kcal/mol)
1	C1-O2-C3-O4 0°; O2-C3-N5-C6 170°; C3-N5-C6-C7 -138°; N5-C6-C7-O8 -11°; C6-C7-O9-H19 178°	0.00
2	C1-O2-C3-O4 3°; O2-C3-N5-C6 -170°; C3-N5-C6-C7 -80°; N5-C6-C7-O8 -119°; C6-C7-O9-H19 -2°; hydrogen bond O9-H···O4 1.79 Å	0.85
3	C1-O2-C3-O4 0°; O2-C3-N5-C6 166°; C3-N5-C6-C7 -66°; N5-C6-C7-O8 -25°; C6-C7-O9-H19 178°	1.18
4	C1-O2-C3-O4 0°; O2-C3-N5-C6 166°; C3-N5-C6-C7 -62°; N5-C6-C7-O8 -30°; C6-C7-O9-H19 180°	1.83
5	C1-O2-C3-O4 -1°; O2-C3-N5-C6 168°; C3-N5-C6-C7 -87°; N5-C6-C7-O8 175°; C6-C7-O9-H19 -180°	2.54

COC(=O)N[C@H](C(=O)O)[S@](C)=O

conformer	shape	energy above the lowest (kcal/mol)
1	C1-O2-C3-O4 0°; O2-C3-N5-C6 165°; C3-N5-C6-C7 -134°; N5-C6-C7-O8 8°; C6-C7-O9-H18 14°; hydrogen bond O9-H···O12 1.74 Å	0.00
2	C1-O2-C3-O4 3°; O2-C3-N5-C6 -159°; C3-N5-C6-C7 -73°; N5-C6-C7-O8 -140°; C6-C7-O9-H18 5°; hydrogen bond N5-H···O12 2.01 Å; hydrogen bond O9-H···O4 1.66 Å	2.88
3	C1-O2-C3-O4 -1°; O2-C3-N5-C6 -18°; C3-N5-C6-C7 -130°; N5-C6-C7-O8 7°; C6-C7-O9-H18 14°; hydrogen bond O9-H···O12 1.76 Å	3.21
4	C1-O2-C3-O4 0°; O2-C3-N5-C6 -176°; C3-N5-C6-C7 -168°; N5-C6-C7-O8 -14°; C6-C7-O9-H18 173°	3.46

COC(=O)N[C@H](C(=O)O)c1ccc(OC)cc1

conformer	shape	energy above the lowest (kcal/mol)
1	C1-O2-C3-O4 1°; O2-C3-N5-C6 -174°; C3-N5-C6-C7 -163°; N5-C6-C7-O8 -20°; C6-C7-O9-H23 177°	0.00
2	C1-O2-C3-O4 1°; O2-C3-N5-C6 168°; C3-N5-C6-C7 -60°; N5-C6-C7-O8 -28°; C6-C7-O9-H23 177°	0.15
3	C1-O2-C3-O4 1°; O2-C3-N5-C6 9°; C3-N5-C6-C7 -174°; N5-C6-C7-O8 -19°; C6-C7-O9-H23 177°	1.08
4	C1-O2-C3-O4 0°; O2-C3-N5-C6 173°; C3-N5-C6-C7 -56°; N5-C6-C7-O8 151°; C6-C7-O9-H23 -179°	1.59
5	C1-O2-C3-O4 -2°; O2-C3-N5-C6 -16°; C3-N5-C6-C7 -57°; N5-C6-C7-O8 -25°; C6-C7-O9-H23 177°	1.62